Geometry (calculated, gas phase, Å, at the energy minimum)

C#C[C@H]1C[C@@H]2[C@H](/C=C\c3nnon3)CC[C@]2(CN)S[C@H]1C#C, C16H18N4OS

40
C#C[C@H]1C[C@@H]2[C@H](/C=C\c3nnon3)CC[C@]2(CN)S[C@H]1C#C
C 1.1434 2.4251 -3.4281
C 0.7094 1.5840 -2.6816
C 0.1794 0.5752 -1.7648
C 0.3627 1.0266 -0.3127
C -0.0701 0.0250 0.7560
C 0.8438 -1.2313 1.0017
C 1.8487 -1.5389 -0.0635
C 3.1104 -1.0950 -0.1565
C 3.7710 -0.1772 0.7532
N 3.1690 0.5622 1.7634
N 4.0613 1.2470 2.3165
O 5.2685 0.9783 1.6829
N 5.0503 0.0770 0.6979
C -0.1275 -2.4069 1.2287
C -1.4806 -1.7619 1.5152
C -1.5087 -0.5057 0.6377
C -2.5351 0.5301 1.1234
N -3.9347 0.1558 1.0589
S -1.8782 -1.1111 -1.0481
C -1.2926 0.2588 -2.0933
C -2.1631 1.4294 -2.0432
C -2.8863 2.3930 -2.0071
H 1.5234 3.1658 -4.0872
H 0.7285 -0.3527 -1.9283
H 1.4114 1.2818 -0.1603
H -0.1991 1.9541 -0.1790
H -0.0485 0.5825 1.6984
H 1.3878 -1.0304 1.9223
H 1.5217 -2.2189 -0.8435
H 3.7368 -1.4296 -0.9715
H -0.1950 -3.0130 0.3253
H 0.2035 -3.0565 2.0374
H -1.5376 -1.4366 2.5582
H -2.3192 -2.4341 1.3301
H -2.2869 0.7508 2.1655
H -2.4099 1.4550 0.5637
H -4.1850 -0.0590 0.1015
H -4.1079 -0.6799 1.6023
H -1.3370 -0.1572 -3.1012
H -3.5279 3.2385 -1.9703

Rotational constants (GHz): 0.421, 0.190, 0.158

C#C[C@H]1C[C@H]2[C@@H](CN[C@@H]3C[C@H](OCC)CCO3)[C@H]2N1C(F)F, C16H24F2N2O2

46
C#C[C@H]1C[C@H]2[C@@H](CN[C@@H]3C[C@H](OCC)CCO3)[C@H]2N1C(F)F
C 1.3628 6.2868 -0.8202
C 1.9941 5.3208 -0.4730
C 2.7625 4.1530 -0.0478
C 2.4018 3.6362 1.3549
C 2.7810 2.1634 1.3007
C 1.8060 1.1792 0.6942
C 0.3507 1.5028 0.4913
N -0.2877 0.4859 -0.3436
C -0.7235 -0.6793 0.3479
C -1.3039 -1.6947 -0.6203
C -1.8183 -2.9212 0.1094
O -2.4265 -3.7533 -0.8588
C -2.7118 -5.0586 -0.3958
C -3.2174 -5.8674 -1.5656
C -2.7684 -2.5049 1.2241
C -2.0981 -1.4567 2.0967
O -1.7002 -0.3313 1.3378
C 2.8813 1.7937 -0.1544
N 2.5007 2.9797 -0.9027
C 2.9817 3.0746 -2.2106
F 2.5573 2.0199 -2.9348
F 4.3619 3.0317 -2.2790
H 0.8055 7.1390 -1.1211
H 3.8299 4.4052 -0.0669
H 2.9635 4.1715 2.1165
H 1.3411 3.7892 1.5481
H 3.5076 1.7933 2.0076
H 2.0019 0.1508 0.9724
H -0.1506 1.6044 1.4591
H 0.2656 2.4533 -0.0321
H -1.0672 0.8829 -0.8500
H 0.1361 -1.1170 0.8748
H -2.1365 -1.2319 -1.1561
H -0.5469 -1.9806 -1.3486
H -0.9659 -3.4571 0.5551
H -3.4641 -5.0306 0.3985
H -1.8023 -5.5065 0.0231
H -3.4538 -6.8826 -1.2497
H -4.1169 -5.4131 -1.9761
H -2.4650 -5.9111 -2.3502
H -3.0554 -3.3588 1.8395
H -3.6712 -2.0850 0.7763
H -1.2233 -1.8913 2.6002
H -2.7774 -1.0880 2.8619
H 3.6903 1.1996 -0.5521
H 2.6691 4.0041 -2.6802

Rotational constants (GHz): 0.571, 0.102, 0.094

C#C[C@H]1C[C@@H]2[C@H](NO)NC[C@H](CC)[C@H]2O1, C11H18N2O2

33
C#C[C@H]1C[C@@H]2[C@H](NO)NC[C@H](CC)[C@H]2O1
C 1.8172 4.2842 -0.4694
C 0.9025 3.5824 -0.1184
C -0.2229 2.7331 0.2793
C -0.9462 2.1114 -0.9385
C -0.2577 0.7602 -1.0060
C -0.8262 -0.4006 -1.8015
N -2.2527 -0.5667 -1.5116
O -2.6850 -1.7367 -2.2327
N 0.0326 -1.5427 -1.5244
C 0.1600 -1.9043 -0.1128
C 0.7463 -0.7557 0.7160
C 0.8514 -1.0974 2.1974
C 1.8437 -2.2121 2.5006
C -0.1628 0.4245 0.4682
O 0.2701 1.6361 1.0734
H 2.6295 4.8990 -0.7684
H -0.9095 3.3191 0.8914
H -0.8262 2.7214 -1.8299
H -2.0081 1.9923 -0.7292
H 0.7658 0.9015 -1.3620
H -0.7664 -0.2034 -2.8714
H -2.3587 -0.8492 -0.5422
H -3.4060 -1.3958 -2.7654
H -0.2897 -2.3368 -2.0602
H -0.7989 -2.2002 0.3446
H 0.8124 -2.7738 -0.0597
H 1.7374 -0.5099 0.3226
H 1.1427 -0.1927 2.7320
H -0.1413 -1.3717 2.5680
H 1.9297 -2.3741 3.5740
H 1.5444 -3.1576 2.0498
H 2.8342 -1.9599 2.1208
H -1.1616 0.1763 0.8656

Rotational constants (GHz): 0.672, 0.506, 0.326